## Acidities (calculated, gas phase, 298.15 K, machine-learned potential, ±2 kJ/mol)

### CC(=O)C1CCCC(C(F)(F)F)O1

ion formed: atom | deprotonation enthalpy (kJ/mol)
- CC(=O)[C-]1CCCC(C(F)(F)F)O1: C | 1509
- [CH2-]C(=O)C1CCCC(C(F)(F)F)O1: C | 1510

### CC(=O)C1CCCC(C)O1

- [CH2-]C(=O)C1CCCC(C)O1: C | 1534
- CC(=O)[C-]1CCCC(C)O1: C | 1539